## Deprotonation enthalpies (computed, gas phase, 298.15 K, machine-learned potential, ±3 kJ/mol)

### CC(C)c1cccc(C(=O)NCC=O)c1

| ion formed | atom | deprotonation enthalpy (kJ/mol) |
| --- | --- | --- |
| CC(C)c1cccc(C(=O)[N-]CC=O)c1 | N | 1445 |
| CC(C)c1cccc(C(=O)N[CH-]C=O)c1 | C | 1453 |

### CC(C)c1cccc(C(=O)NCCN)c1

| ion formed | atom | deprotonation enthalpy (kJ/mol) |
| --- | --- | --- |
| CC(C)c1cccc(C(=O)[N-]CCN)c1 | N | 1466 |